Geometry and vibrations, computed (gas phase, Å, at the energy minimum)

**OCNC(=S)Nc1cccs1, C6H8N2OS2**

Frequencies (harmonic, cm-1): 27, 43, 76, 100, 137, 250, 281, 309, 353, 428, 460, 492, 516, 551, 576, 628, 632, 668, 718, 747, 772, 793, 867, 872, 925, 1006, 1056, 1095, 1102, 1129, 1183, 1212, 1269, 1321, 1361, 1395, 1419, 1452, 1474, 1496, 1527, 1560, 1586, 3074, 3145, 3218, 3231, 3254, 3595, 3620, 3734
Zero-point energy: 375 kJ/mol
Entropy at 298.15 K (vibrations below 60 cm^-1 counted as 60): 439.5 J/(mol K)
Rotational constants (GHz): 1.661, 0.461, 0.411

19
C6H8N2OS2
H -0.33 -0.32 2.50
N -0.24 -0.20 1.51
H 0.92 -3.55 -0.46
C 0.68 3.00 -0.06
C -0.33 -1.36 0.79
H -0.33 -2.02 -2.44
N -0.26 -1.23 -0.55
C -0.65 3.32 0.03
O 0.93 -3.13 -1.33
S -0.52 -2.82 1.57
S -1.57 2.06 0.74
C -0.16 1.08 0.95
H -1.13 4.23 -0.28
C 0.96 1.71 0.48
H 0.02 -0.33 -0.92
C -0.25 -2.38 -1.42
H -1.12 -2.99 -1.17
H 1.94 1.26 0.52
H 1.42 3.66 -0.47

**ONC(=S)NB(O)O, CH5BN2O3S**

Frequencies (harmonic, cm-1): 64, 86, 184, 199, 278, 317, 378, 405, 446, 493, 514, 520, 604, 628, 653, 667, 798, 891, 1000, 1042, 1121, 1245, 1320, 1399, 1451, 1509, 1564, 1637, 3399, 3610, 3617, 3877, 3903
Zero-point energy: 238 kJ/mol
Entropy at 298.15 K (vibrations below 60 cm^-1 counted as 60): 386.1 J/(mol K)
Rotational constants (GHz): 3.053, 1.038, 0.775

13
CH5BN2O3S
H -1.08 -1.27 -0.91
B -1.15 -0.14 0.88
H -2.79 -1.24 0.83
S 1.06 -0.93 -2.43
H 2.59 0.48 -1.73
H -0.92 1.02 2.43
O -0.46 0.79 1.62
N -0.59 -0.59 -0.35
O -2.35 -0.58 1.36
H 1.14 1.07 0.52
C 0.60 -0.26 -0.97
O 2.57 1.01 -0.90
N 1.37 0.62 -0.35